**Bond strengths, calculated (gas phase, 298.15 K, from a machine-learned potential, ±0.02 eV)**

**BrC1CCC1**

| bond | radicals formed | bond dissociation enthalpy (eV) |
| --- | --- | --- |
| C-H | BrC1C[CH]C1 + [H] | 4.374 |
| C-H | BrC1[CH]CC1 + [H] | 4.292 |
| C-H | Br[C]1CCC1 + [H] | 4.257 |
| C-Br | [Br] + [CH]1CCC1 | 3.168 |

**N#CC1CCCC(C(N)=O)C1**

| bond | radicals formed | bond dissociation enthalpy (eV) |
| --- | --- | --- |
| C-C | [C]#N + NC(=O)C1C[CH]CCC1 | 5.238 |
| N-H | N#CC1CCCC(C([NH])=O)C1 + [H] | 4.877 |
| C-H | N#CC1[CH]C(C(N)=O)CCC1 + [H] | 4.407 |
| C-H | N#CC1[CH]CCC(C(N)=O)C1 + [H] | 4.368 |
| C-H | N#CC1CC[CH]C(C(N)=O)C1 + [H] | 4.340 |
| C-H | N#CC1C[CH]CC(C(N)=O)C1 + [H] | 4.313 |
| C-N | N#CC1CCCC([C]=O)C1 + [NH2] | 4.310 |
| C-H | N#CC1CCC[C](C(N)=O)C1 + [H] | 4.068 |
| C-H | N#C[C]1CCCC(C(N)=O)C1 + [H] | 3.945 |
| C-C | N#CC1C[CH]CCC1 + N[C]=O | 3.764 |

**Cc1nc(Br)cs1**

| bond | radicals formed | bond dissociation enthalpy (eV) |
| --- | --- | --- |
| C-H | Cc1nc(Br)[c]s1 + [H] | 5.195 |
| C-C | [CH3] + Brc1cs[c]n1 | 4.580 |
| C-H | [CH2]c1nc(Br)cs1 + [H] | 3.843 |
| C-Br | Cc1n[c]cs1 + [Br] | 3.559 |

**N#Cc1nc([N+](=O)[O-])cs1**

| bond | radicals formed | bond dissociation enthalpy (eV) |
| --- | --- | --- |
| C-C | [C]#N + O=[N+]([O-])c1cs[c]n1 | 5.482 |
| C-H | N#Cc1nc([N+](=O)[O-])[c]s1 + [H] | 5.262 |
| C-N | N#Cc1n[c]cs1 + O=[N+][O-] | 2.985 |

**CSCNCSC**

| bond | radicals formed | bond dissociation enthalpy (eV) |
| --- | --- | --- |
| N-H | CSC[N]CSC + [H] | 4.165 |
| C-H | [CH2]SCNCSC + [H] | 4.101 |
| C-H | CS[CH]NCSC + [H] | 3.887 |
| C-N | [CH2]SC + CSC[NH] | 3.326 |
| C-S | [CH3] + CSCNC[S] | 3.037 |
| C-S | C[S] + [CH2]NCSC | 2.915 |

**Cc1cc(S(C)(=O)=O)no1**

| bond | radicals formed | bond dissociation enthalpy (eV) |
| --- | --- | --- |
| C-H | Cc1[c]c(S(C)(=O)=O)no1 + [H] | 5.347 |
| C-C | [CH3] + CS(=O)(=O)c1c[c]on1 | 4.959 |
| C-H | [CH2]S(=O)(=O)c1cc(C)on1 + [H] | 4.560 |
| C-H | [CH2]c1cc(S(C)(=O)=O)no1 + [H] | 3.948 |
| C-S | Cc1c[c]no1 + C[S](=O)=O | 3.553 |
| C-S | Cc1cc([S](=O)=O)no1 + [CH3] | 3.240 |

**C=CC(OC=N)c1ccco1**

| bond | radicals formed | bond dissociation enthalpy (eV) |
| --- | --- | --- |
| C-H | C=CC(OC=N)c1[c]cco1 + [H] | 5.224 |
| C-H | C=CC(OC=N)c1c[c]co1 + [H] | 5.195 |
| C-H | C=CC(OC=N)c1cc[c]o1 + [H] | 5.185 |
| C-H | [CH]=CC(OC=N)c1ccco1 + [H] | 4.847 |
| C-H | C=[C]C(OC=N)c1ccco1 + [H] | 4.770 |
| C-H | C=CC(O[C]=N)c1ccco1 + [H] | 4.348 |
| C-O | C=CC([O])c1ccco1 + [CH]=N | 4.288 |
| N-H | C=CC(OC=[N])c1ccco1 + [H] | 4.273 |
| C-C | C=C[CH]OC=N + [c]1ccco1 | 4.072 |
| C-C | [CH]=C + N=CO[CH]c1ccco1 | 3.713 |
| C-H | C=C[C](OC=N)c1ccco1 + [H] | 3.435 |
| C-O | C=C[CH]c1ccco1 + N=C[O] | 2.400 |